Tautomers, computed (isolated molecules, 298.15 K, ±0.015 eV):

| tautomer A | tautomer B | ΔH (A to B) (eV) | ΔG (A to B) (eV) |
| --- | --- | --- | --- |
| Oc1cnccn1 | O=c1cncc[nH]1 | 0.073 | 0.066 |
| Sc1cnc(Br)cn1 | S=c1cnc(Br)c[nH]1 | 0.207 | 0.223 |